# Calculated conformers (gas phase, atoms numbered as in the SMILES, hydrogens last, from a machine-learned potential, ±0.004 eV)

## CS(=O)(=O)c1cnncc1OC(=O)c1cccnc1

conformer	shape	ΔE (eV)
1	C1-S2-C5-C6 83°; C9-C10-O11-C12 -119°; C10-O11-C12-O13 11°; O11-C12-C14-C15 17°	0.000
2	C1-S2-C5-C6 82°; C9-C10-O11-C12 -119°; C10-O11-C12-O13 11°; O11-C12-C14-C15 -169°	0.009
3	C1-S2-C5-C6 114°; C9-C10-O11-C12 -42°; C10-O11-C12-O13 -1°; O11-C12-C14-C15 2°	0.056

## CS(=O)(=O)c1cnncc1OCCS[C@@H]1CCCCS1

conformer	shape	ΔE (eV)
1	C1-S2-C5-C6 -118°; C9-C10-O11-C12 -4°; C10-O11-C12-C13 -166°; O11-C12-C13-S14 88°; C12-C13-S14-C15 -55°; S14 on C15 equatorial	0.000
2	C1-S2-C5-C6 119°; C9-C10-O11-C12 10°; C10-O11-C12-C13 95°; O11-C12-C13-S14 -67°; C12-C13-S14-C15 92°; S14 on C15 equatorial	0.018
3	C1-S2-C5-C6 118°; C9-C10-O11-C12 -3°; C10-O11-C12-C13 -171°; O11-C12-C13-S14 55°; C12-C13-S14-C15 62°; S14 on C15 equatorial	0.078
4	C1-S2-C5-C6 118°; C9-C10-O11-C12 5°; C10-O11-C12-C13 78°; O11-C12-C13-S14 174°; C12-C13-S14-C15 65°; S14 on C15 equatorial	0.115
5	C1-S2-C5-C6 -119°; C9-C10-O11-C12 -7°; C10-O11-C12-C13 -76°; O11-C12-C13-S14 -179°; C12-C13-S14-C15 78°; S14 on C15 axial	0.137

## CS(=O)(=O)c1cnnn1/C=C/c1ccc(C#N)nn1

conformer	shape	ΔE (eV)
1	C1-S2-C5-C6 104°; N8-N9-C10-C11 -4°; C10-C11-C12-C13 -171°	0.000
2	C1-S2-C5-C6 95°; N8-N9-C10-C11 -13°; C10-C11-C12-C13 -9°	0.045
3	C1-S2-C5-C6 111°; N8-N9-C10-C11 161°; C10-C11-C12-C13 172°	0.063
4	C1-S2-C5-C6 0°; N8-N9-C10-C11 1°; C10-C11-C12-C13 179°	0.112
5	C1-S2-C5-C6 10°; N8-N9-C10-C11 6°; C10-C11-C12-C13 3°	0.133